Computed conformers (gas phase, atoms numbered as in the SMILES, hydrogens last, ±0.4 kJ/mol):

O=[N+]([O-])C1=CCC[C@H]1OC(F)(F)F:

conformer	shape	energy above the lowest (kJ/mol)
1	O1-N2-C4-C5 -2°; C7-C8-O9-C10 -100°; C8-O9-C10-F11 176°	0.0
2	O1-N2-C4-C5 162°; C7-C8-O9-C10 -174°; C8-O9-C10-F11 52°	4.8
3	O1-N2-C4-C5 171°; C7-C8-O9-C10 76°; C8-O9-C10-F11 -170°	7.3

Cc1ccc(CCC(Br)Br)cc1:

conformer	shape	energy above the lowest (kJ/mol)
1	C4-C5-C6-C7 -71°; C5-C6-C7-C8 -58°; C6-C7-C8-Br9 173°	0.0
2	C4-C5-C6-C7 -89°; C5-C6-C7-C8 180°; C6-C7-C8-Br9 -62°	4.7
3	C4-C5-C6-C7 -69°; C5-C6-C7-C8 -67°; C6-C7-C8-Br9 -52°	13.1
4	C4-C5-C6-C7 -109°; C5-C6-C7-C8 66°; C6-C7-C8-Br9 -82°	15.6

NCCC(=S)c1cccs1:

conformer	shape	energy above the lowest (kJ/mol)
1	H11-N1-C2-C3 70°; N1-C2-C3-C4 -68°; C2-C3-C4-S5 -82°; C3-C4-C6-C7 -4°	0.0
2	H11-N1-C2-C3 -60°; N1-C2-C3-C4 65°; C2-C3-C4-S5 -96°; C3-C4-C6-C7 4°	0.4
3	H11-N1-C2-C3 176°; N1-C2-C3-C4 -177°; C2-C3-C4-S5 -93°; C3-C4-C6-C7 2°	2.8
4	H11-N1-C2-C3 -59°; N1-C2-C3-C4 -178°; C2-C3-C4-S5 94°; C3-C4-C6-C7 -3°	3.4
5	H11-N1-C2-C3 59°; N1-C2-C3-C4 66°; C2-C3-C4-S5 -93°; C3-C4-C6-C7 -171°	4.1

CSc1cnc(/N=C/c2ccccc2)nn1:

conformer	shape	energy above the lowest (kJ/mol)
1	C1-S2-C3-C4 179°; N5-C6-N7-C8 144°; N7-C8-C9-C10 -2°	0.0
2	C1-S2-C3-C4 179°; N5-C6-N7-C8 22°; N7-C8-C9-C10 179°	2.0

COC(=O)CCC(=O)c1ccc(OC)cc1:

conformer	shape	energy above the lowest (kJ/mol)
1	C1-O2-C3-O4 2°; O2-C3-C5-C6 160°; C3-C5-C6-C7 -67°; C5-C6-C7-O8 -5°; C6-C7-C9-C10 0°	0.0
2	C1-O2-C3-O4 1°; O2-C3-C5-C6 161°; C3-C5-C6-C7 -67°; C5-C6-C7-O8 -6°; C6-C7-C9-C10 2°	0.0
3	C1-O2-C3-O4 0°; O2-C3-C5-C6 180°; C3-C5-C6-C7 180°; C5-C6-C7-O8 0°; C6-C7-C9-C10 180°	2.3
4	C1-O2-C3-O4 0°; O2-C3-C5-C6 -172°; C3-C5-C6-C7 -177°; C5-C6-C7-O8 2°; C6-C7-C9-C10 179°	2.6
5	C1-O2-C3-O4 -4°; O2-C3-C5-C6 -26°; C3-C5-C6-C7 -61°; C5-C6-C7-O8 -2°; C6-C7-C9-C10 180°	4.9

C[N+](C)([O-])CCO:

conformer	shape	energy above the lowest (kJ/mol)
1	C1-N2-C5-C6 69°; N2-C5-C6-O7 67°; C5-C6-O7-H18 -42°; hydrogen bond O7-H···O4 1.76 Å	0.0
2	C1-N2-C5-C6 66°; N2-C5-C6-O7 -87°; C5-C6-O7-H18 174°	22.6
3	C1-N2-C5-C6 65°; N2-C5-C6-O7 169°; C5-C6-O7-H18 -80°	29.8
4	C1-N2-C5-C6 74°; N2-C5-C6-O7 -176°; C5-C6-O7-H18 -166°	30.3
5	C1-N2-C5-C6 46°; N2-C5-C6-O7 63°; C5-C6-O7-H18 173°	31.8